**Conformers (calculated, isolated molecules, atoms numbered as in the SMILES, hydrogens last, ±0.1 kcal/mol)**

CC(C)COC(=O)CC(=O)O

| conformer | shape | ΔE (kcal/mol) |
| --- | --- | --- |
| 1 | C1-C2-C4-O5 175°; C2-C4-O5-C6 179°; C4-O5-C6-O7 0°; O5-C6-C8-C9 180°; C6-C8-C9-O10 -179°; hydrogen bond O11-H···O7 1.74 Å | 0.00 |
| 2 | C1-C2-C4-O5 -62°; C2-C4-O5-C6 179°; C4-O5-C6-O7 -1°; O5-C6-C8-C9 153°; C6-C8-C9-O10 -158°; hydrogen bond O11-H···O7 1.77 Å | 0.25 |
| 3 | C1-C2-C4-O5 63°; C2-C4-O5-C6 -180°; C4-O5-C6-O7 0°; O5-C6-C8-C9 180°; C6-C8-C9-O10 -180°; hydrogen bond O11-H···O7 1.74 Å | 0.29 |
| 4 | C1-C2-C4-O5 64°; C2-C4-O5-C6 -104°; C4-O5-C6-O7 -1°; O5-C6-C8-C9 179°; C6-C8-C9-O10 -179°; hydrogen bond O11-H···O7 1.74 Å | 0.70 |
| 5 | C1-C2-C4-O5 -174°; C2-C4-O5-C6 -174°; C4-O5-C6-O7 -4°; O5-C6-C8-C9 -80°; C6-C8-C9-O10 1° | 0.78 |

N[C@H](O)C[N+](=O)[O-]

| conformer | shape | ΔE (kcal/mol) |
| --- | --- | --- |
| 1 | H8-N1-C2-O3 57°; N1-C2-O3-H11 -67°; N1-C2-C4-N5 58°; C2-C4-N5-O6 27°; hydrogen bond O3-H···O6 2.13 Å | 0.00 |
| 2 | H8-N1-C2-O3 51°; N1-C2-O3-H11 173°; N1-C2-C4-N5 -178°; C2-C4-N5-O6 4°; hydrogen bond O3-H···O6 2.15 Å | 0.04 |
| 3 | H8-N1-C2-O3 -80°; N1-C2-O3-H11 -30°; N1-C2-C4-N5 -74°; C2-C4-N5-O6 74°; hydrogen bond N1-H···O6 2.21 Å | 1.51 |
| 4 | H8-N1-C2-O3 46°; N1-C2-O3-H11 83°; N1-C2-C4-N5 -176°; C2-C4-N5-O6 -131° | 1.68 |
| 5 | H8-N1-C2-O3 -55°; N1-C2-O3-H11 -67°; N1-C2-C4-N5 51°; C2-C4-N5-O6 -120°; hydrogen bond O3-H···O7 2.10 Å | 1.77 |

C=CBCCC=C

| conformer | shape | ΔE (kcal/mol) |
| --- | --- | --- |
| 1 | C1-C2-B3-C4 179°; C2-B3-C4-C5 164°; B3-C4-C5-C6 -65°; C4-C5-C6-C7 -122° | 0.00 |
| 2 | C1-C2-B3-C4 -178°; C2-B3-C4-C5 -156°; B3-C4-C5-C6 67°; C4-C5-C6-C7 -115° | 0.03 |
| 3 | C1-C2-B3-C4 -179°; C2-B3-C4-C5 -166°; B3-C4-C5-C6 -177°; C4-C5-C6-C7 -119° | 0.05 |

CC(=O)Nc1cnc(S(C)(=O)=O)nc1

| conformer | shape | ΔE (kcal/mol) |
| --- | --- | --- |
| 1 | C1-C2-N4-C5 -178°; C2-N4-C5-C6 179°; N7-C8-S9-C10 180° | 0.00 |
| 2 | C1-C2-N4-C5 -178°; C2-N4-C5-C6 178°; N7-C8-S9-C10 -1° | 0.78 |
| 3 | C1-C2-N4-C5 2°; C2-N4-C5-C6 -44°; N7-C8-S9-C10 0° | 4.03 |
| 4 | C1-C2-N4-C5 0°; C2-N4-C5-C6 0°; N7-C8-S9-C10 0° | 4.84 |
| 5 | C1-C2-N4-C5 1°; C2-N4-C5-C6 -1°; N7-C8-S9-C10 -180° | 4.86 |